Distorted molecules: calculated positions (Å) and forces (meV/Å, ±9); atoms in the order of the SMILES, hydrogens last

CS[C@H]1C=C[C@H](Oc2ccccc2)C=C1:

Energy above the relaxed shape: 1818 meV

atom x y z Fx Fy Fz
C1 -3.915 -0.095 -0.440 155 1111 -1463
S2 -4.017 1.732 -0.961 -648 -1188 23
C3 -2.256 2.191 -1.134 184 -6929 2245
C4 -1.655 1.959 0.241 3618 -2967 -2183
C5 -0.663 0.954 0.418 -2149 5299 3022
C6 -0.224 0.110 -0.632 2121 -4131 267
O7 1.320 0.050 -0.709 -3072 1267 -1582
C8 2.029 -0.555 0.238 -2271 -213 709
C9 1.453 -1.236 1.305 225 -773 772
C10 2.334 -1.880 2.180 -1752 -498 1229
C11 3.675 -1.811 2.092 2176 1169 -2504
C12 4.221 -1.085 0.972 -1980 111 535
C13 3.372 -0.431 0.060 1272 -2241 2910
C14 -0.761 0.345 -1.964 450 761 -2469
C15 -1.640 1.323 -2.217 -694 290 -105
H16 -3.422 -0.718 -1.189 234 409 -130
H17 -4.932 -0.467 -0.423 -208 303 494
H18 -3.371 -0.155 0.475 -17 -116 737
H19 -2.205 3.107 -1.441 -107 5685 -1414
H20 -1.823 2.667 0.983 -546 867 1296
H21 -0.127 1.006 1.441 -917 -618 -1891
H22 -0.550 -0.949 -0.342 705 848 -413
H23 0.384 -1.368 1.542 670 400 -647
H24 1.942 -2.454 3.024 -196 219 -342
H25 4.329 -2.341 2.748 208 -116 373
H26 5.250 -0.964 0.824 1381 -114 13
H27 3.697 0.079 -0.765 980 1194 -1768
H28 -0.342 -0.198 -2.857 -418 279 1373
H29 -2.070 1.504 -3.232 593 -309 917

Bond to hydrogen, length, relaxed length, force on H away from its neighbour:
C1–H16 1.092 1.088 -39
C1–H17 1.083 1.088 99
C1–H18 1.066 1.088 630
C3–H19 0.967 1.091 5826
C4–H20 1.039 1.082 1604
C5–H21 1.156 1.083 -2126
C6–H22 1.145 1.098 -1089
C9–H23 1.103 1.078 -836
C10–H24 1.093 1.081 -309
C11–H25 1.067 1.080 414
C12–H26 1.047 1.081 1343
C13–H27 1.023 1.080 2333
C14–H28 1.126 1.082 -1379
C15–H29 1.117 1.081 -1112

CC#C/C=C\OC:

Energy above the relaxed shape: 177 meV

atom x y z Fx Fy Fz
C1 -2.353 0.457 -1.592 -1674 1937 1160
C2 -1.538 0.192 -0.416 -287 58 -865
C3 -0.769 -0.077 0.469 47 -88 412
C4 -0.039 -0.387 1.636 1 -68 698
C5 1.283 -0.468 1.838 12 -110 -129
O6 2.289 -0.333 0.976 710 155 -395
C7 2.019 -0.006 -0.378 -596 -354 -969
H8 -3.073 -0.324 -1.774 -110 -365 -97
H9 -2.975 1.422 -1.451 909 -1433 -46
H10 -1.783 0.642 -2.463 769 -67 -873
H11 -0.608 -0.574 2.539 -137 54 -102
H12 1.680 -0.695 2.816 -151 -22 54
H13 2.998 0.055 -0.894 -645 105 477
H14 1.443 0.941 -0.459 545 -518 76
H15 1.405 -0.808 -0.880 606 715 596

Bond to hydrogen, length, relaxed length, force on H away from its neighbour:
C1–H8 1.078 1.089 354
C1–H9 1.157 1.089 -1690
C1–H10 1.057 1.089 1122
C4–H11 1.084 1.082 -22
C5–H12 1.080 1.080 -2
C7–H13 1.108 1.085 -786
C7–H14 1.111 1.088 -729
C7–H15 1.128 1.088 -1104

CC#CC/C(O)=C/[N+](=O)[O-]:

Energy above the relaxed shape: 6497 meV

atom x y z Fx Fy Fz
C1 -0.166 2.566 2.276 -2696 6067 2550
C2 0.028 1.323 1.776 -647 -11737 -3306
C3 -0.059 0.058 1.386 882 5405 1860
C4 0.133 -1.434 0.869 5985 9557 -2179
C5 0.017 -1.398 -0.694 144 6074 4252
O6 0.353 -2.535 -0.908 -162 -6912 -8312
C7 -0.062 -0.252 -1.573 853 -11127 1039
N8 -0.189 -0.544 -2.860 137 10382 -1371
O9 0.019 -1.576 -3.374 131 -4442 -1835
O10 -0.315 0.744 -3.522 22 -4988 1042
H11 0.854 3.117 2.179 -2175 -106 187
H12 -0.585 2.673 3.442 1506 -708 -2806
H13 -1.194 3.108 1.723 3333 -1076 1095
H14 1.239 -1.662 1.215 -2065 175 -1263
H15 -0.431 -1.942 1.437 -4715 -4392 3087
H16 0.135 -2.581 -2.062 1314 -244 2838
H17 -0.245 0.553 -1.164 -1846 8074 3120

Bond to hydrogen, length, relaxed length, force on H away from its neighbour:
C1–H11 1.163 1.088 -1973
C1–H12 1.244 1.088 -3199
C1–H13 1.287 1.088 -3586
C4–H14 1.181 1.092 -2338
C4–H15 0.948 1.093 7008
O6–H16 1.175 0.983 -3021
C7–H17 0.921 1.073 8807

C[S@@](=O)C[C@H](Cl)CCl:

Energy above the relaxed shape: 7343 meV

atom x y z Fx Fy Fz
C1 0.249 1.813 2.062 2361 -9263 5765
S2 1.349 0.601 1.091 -2422 4043 -2165
O3 1.410 -0.644 1.783 -3 -2648 1375
C4 -0.148 0.382 -0.280 11890 -29861 20451
C5 0.416 -0.998 -0.910 -3091 4948 -4488
Cl6 1.651 -0.457 -2.242 669 -327 1274
C7 -0.640 -1.276 -2.066 -1569 -986 5038
Cl8 -2.113 -1.877 -0.873 403 -191 -1040
H9 0.869 2.025 2.887 375 1576 636
H10 -0.642 1.174 2.513 1912 709 -769
H11 -0.210 2.324 1.451 -3569 6432 -5778
H12 -0.945 0.012 0.505 1411 750 -1616
H13 -0.399 0.991 -0.649 -9891 26000 -16908
H14 0.693 -1.737 -0.179 312 -300 -247
H15 -0.409 -2.147 -2.594 111 -875 -1241
H16 -1.218 -0.458 -2.491 1099 -6 -289

Bond to hydrogen, length, relaxed length, force on H away from its neighbour:
C1–H9 1.054 1.087 1036
C1–H10 1.186 1.088 -2112
C1–H11 0.919 1.090 9197
C4–H12 1.178 1.092 -2267
C4–H13 0.755 1.091 32524
C5–H14 1.076 1.088 119
C7–H15 1.044 1.086 1382
C7–H16 1.088 1.087 -475

C=CCC(F)F:

Energy above the relaxed shape: 790 meV

atom x y z Fx Fy Fz
C1 0.102 -1.674 -1.104 2437 3440 -3707
C2 0.014 -0.340 -0.889 3454 -715 -2346
C3 -0.632 0.297 0.236 451 -993 2181
C4 0.347 0.984 1.218 -3032 3309 -2995
F5 -0.398 1.670 2.146 649 -1157 251
F6 0.928 2.032 0.498 324 -794 309
H7 0.655 -2.102 -1.996 -764 638 1378
H8 -0.367 -2.269 -0.480 -2240 -3158 2724
H9 0.703 0.334 -1.531 -1535 -1002 884
H10 -1.260 1.032 -0.186 -1050 1042 243
H11 -1.168 -0.473 0.826 -135 597 -322
H12 1.111 0.395 1.576 1441 -1207 1401

Bond to hydrogen, length, relaxed length, force on H away from its neighbour:
C1–H7 1.133 1.080 -1698
C1–H8 0.982 1.083 4717
C2–H9 1.158 1.083 -1986
C3–H10 1.055 1.092 1254
C3–H11 1.108 1.090 -521
C4–H12 1.029 1.089 2248

C=C[C@@H](OC#N)SC:

Energy above the relaxed shape: 2464 meV

atom x y z Fx Fy Fz
C1 1.524 -1.208 0.864 -4578 -7408 -3782
C2 0.206 -1.429 0.437 2149 2653 1740
C3 -0.846 -0.278 0.521 2757 -2075 960
O4 -0.048 0.752 1.181 -3626 3926 1538
C5 -0.933 1.849 1.500 -3217 3239 745
N6 -1.782 2.777 1.747 6017 -6454 -1666
S7 -1.387 0.191 -1.014 -2086 941 -2239
C8 0.042 0.648 -1.966 4182 -2927 3252
H9 2.188 -2.071 0.640 -275 865 462
H10 1.890 -0.353 1.099 2105 5225 1954
H11 -0.100 -2.315 -0.056 -235 -807 -108
H12 -1.751 -0.569 1.070 374 217 159
H13 0.658 1.449 -1.482 -884 -423 -543
H14 0.830 -0.337 -1.925 -2119 2626 -575
H15 -0.256 0.876 -2.927 -564 404 -1896

Bond to hydrogen, length, relaxed length, force on H away from its neighbour:
C1–H9 1.112 1.080 -929
C1–H10 0.959 1.080 5939
C2–H11 1.059 1.083 793
C3–H12 1.098 1.092 -286
C8–H13 1.120 1.087 -1023
C8–H14 1.262 1.087 -3391
C8–H15 1.032 1.087 2018

CO[C@@H](O)CC(=O)Cc1cccs1:

Energy above the relaxed shape: 4000 meV

atom x y z Fx Fy Fz
C1 0.232 3.788 0.874 3370 1293 -441
O2 0.100 2.413 0.620 943 -935 -1573
C3 0.249 2.018 -0.867 -801 12817 786
O4 1.489 2.580 -1.506 -3712 -469 1206
C5 0.060 0.721 -0.914 -2160 -12092 -1506
C6 1.138 -0.158 -0.200 3131 1554 1594
O7 2.413 -0.054 -0.433 -5587 -684 738
C8 0.563 -0.966 1.105 2617 1472 -961
C9 -0.372 -2.034 0.661 6254 -517 -2505
C10 -0.072 -3.064 -0.237 -1250 183 950
C11 -1.248 -3.894 -0.428 4293 -2239 -2280
C12 -2.243 -3.484 0.288 -4394 2224 2687
S13 -1.843 -1.966 1.159 -5853 -1674 1037
H14 0.355 3.964 2.001 -878 -287 -1755
H15 1.248 4.234 0.415 -1778 -1209 984
H16 -0.486 4.381 0.306 -680 11 656
H17 -0.722 2.720 -1.289 2882 -2043 406
H18 2.142 1.945 -1.284 1322 -1080 313
H19 0.073 0.250 -1.969 0 1237 1152
H20 -0.989 0.273 -0.522 2253 1665 -634
H21 1.569 -1.278 1.500 -1284 -352 126
H22 0.074 -0.264 1.858 714 -550 -1263
H23 0.904 -3.299 -0.600 367 96 -243
H24 -1.163 -4.870 -1.012 -489 1595 798
H25 -3.274 -3.834 0.421 724 -15 -275

Bond to hydrogen, length, relaxed length, force on H away from its neighbour:
C1–H14 1.147 1.084 -1862
C1–H15 1.201 1.089 -2330
C1–H16 1.091 1.094 112
C3–H17 1.270 1.093 -3467
O4–H18 0.938 0.967 1726
C5–H19 1.155 1.089 -1556
C5–H20 1.206 1.088 -2784
C8–H21 1.125 1.089 -1006
C8–H22 1.140 1.093 -1480
C10–H23 1.068 1.081 397
C11–H24 1.141 1.078 -1810
C12–H25 1.097 1.077 -709

CC(=O)N/C=C/c1ccc([N+](=O)[O-])cc1:

Energy above the relaxed shape: 887 meV

atom x y z Fx Fy Fz
C1 2.033 -1.547 4.565 1955 -693 393
C2 1.478 -0.580 3.611 -1219 1183 -1324
O3 1.260 0.596 3.830 402 -15 581
N4 1.105 -1.090 2.388 487 -3355 -1514
C5 0.563 -0.384 1.315 583 2906 3640
C6 0.252 -0.848 0.144 146 -2983 -2120
C7 -0.325 -0.116 -0.959 -600 2671 211
C8 -0.721 1.252 -0.839 -78 -1884 -1853
C9 -1.289 1.920 -1.960 985 2907 5121
C10 -1.401 1.312 -3.101 -572 -3685 -3765
N11 -2.001 1.962 -4.251 -885 2743 646
O12 -2.341 3.157 -4.096 498 -1075 45
O13 -2.193 1.368 -5.280 207 -1071 -699
C14 -1.088 -0.074 -3.246 -287 2789 -512
C15 -0.524 -0.690 -2.212 1147 -3969 1513
H16 1.412 -1.602 5.435 -428 -31 434
H17 3.035 -1.183 4.915 -884 -271 -342
H18 2.174 -2.559 4.143 -154 545 204
H19 1.294 -2.113 2.177 -271 1921 653
H20 0.437 0.676 1.647 -54 -928 -638
H21 0.486 -1.940 -0.054 -382 1263 140
H22 -0.594 1.733 0.083 -7 801 958
H23 -1.565 2.980 -1.805 83 -833 -428
H24 -1.210 -0.532 -4.176 -290 -621 -1186
H25 -0.251 -1.801 -2.280 -384 1685 -160

Bond to hydrogen, length, relaxed length, force on H away from its neighbour:
C1–H16 1.070 1.088 603
C1–H17 1.122 1.088 -984
C1–H18 1.105 1.087 -596
N4–H19 1.061 1.004 -2029
C5–H20 1.118 1.080 -1063
C6–H21 1.134 1.086 -1319
C8–H22 1.048 1.080 1210
C9–H23 1.106 1.078 -879
C14–H24 1.044 1.079 1363
C15–H25 1.146 1.082 -1715